**Calculated conformers (isolated molecules, atoms numbered as in the SMILES, hydrogens last, from a machine-learned potential, ±0.1 kcal/mol)**

NC[C@H]1CN[C@H](N)N1CCO:

{"conformer": "1", "shape": "H12-N1-C2-C3 -172°; N1-C2-C3-C4 69°; N5-C6-N7-H21 56°; C6-N8-C9-C10 55°; N8-C9-C10-O11 -82°; hydrogen bond O11-H···N7 1.91 Å", "delta_e_kcal_per_mol": 0.00}
{"conformer": "2", "shape": "H12-N1-C2-C3 -161°; N1-C2-C3-C4 167°; N5-C6-N7-H21 -63°; C6-N8-C9-C10 -70°; N8-C9-C10-O11 74°; hydrogen bond O11-H···N7 1.89 Å", "delta_e_kcal_per_mol": 0.28}
{"conformer": "3", "shape": "H12-N1-C2-C3 -176°; N1-C2-C3-C4 67°; N5-C6-N7-H21 -51°; C6-N8-C9-C10 -164°; N8-C9-C10-O11 54°; hydrogen bond O11-H···N8 2.21 Å", "delta_e_kcal_per_mol": 0.77}
{"conformer": "4", "shape": "H12-N1-C2-C3 -75°; N1-C2-C3-C4 -57°; N5-C6-N7-H21 64°; C6-N8-C9-C10 -154°; N8-C9-C10-O11 53°; hydrogen bond O11-H···N8 2.19 Å", "delta_e_kcal_per_mol": 1.13}
{"conformer": "5", "shape": "H12-N1-C2-C3 60°; N1-C2-C3-C4 61°; N5-C6-N7-H21 72°; C6-N8-C9-C10 68°; N8-C9-C10-O11 53°; hydrogen bond O11-H···N8 2.19 Å", "delta_e_kcal_per_mol": 1.95}

NC[C@H]1CN[C@@H](N)N1CCO:

{"conformer": "1", "shape": "H12-N1-C2-C3 171°; N1-C2-C3-C4 -69°; N5-C6-N7-H21 58°; C6-N8-C9-C10 118°; N8-C9-C10-O11 64°; hydrogen bond O11-H···N1 1.98 Å", "delta_e_kcal_per_mol": 0.00}
{"conformer": "2", "shape": "H12-N1-C2-C3 -173°; N1-C2-C3-C4 64°; N5-C6-N7-H21 -62°; C6-N8-C9-C10 52°; N8-C9-C10-O11 55°; hydrogen bond O11-H···N7 2.08 Å", "delta_e_kcal_per_mol": 0.35}
{"conformer": "3", "shape": "H12-N1-C2-C3 -172°; N1-C2-C3-C4 -173°; N5-C6-N7-H21 -29°; C6-N8-C9-C10 164°; N8-C9-C10-O11 70°; hydrogen bond O11-H···N1 1.91 Å", "delta_e_kcal_per_mol": 0.84}
{"conformer": "4", "shape": "H12-N1-C2-C3 -73°; N1-C2-C3-C4 73°; N5-C6-N7-H21 -65°; C6-N8-C9-C10 51°; N8-C9-C10-O11 56°; hydrogen bond O11-H···N7 2.11 Å", "delta_e_kcal_per_mol": 1.68}
{"conformer": "5", "shape": "H12-N1-C2-C3 -55°; N1-C2-C3-C4 -60°; N5-C6-N7-H21 72°; C6-N8-C9-C10 77°; N8-C9-C10-O11 -67°; hydrogen bond N7-H···O11 2.30 Å", "delta_e_kcal_per_mol": 2.38}

NC[C@H]1CN[C@]2(NCc3cnoc3)CCCCCC[C@H]2C1:

{"conformer": "1", "shape": "H22-N1-C2-C3 -161°; N1-C2-C3-C4 -60°; N5-C6-N7-C8 -53°; C6-N7-C8-C9 171°; N7-C8-C9-C10 55°; C2 on C3 equatorial; N7 on C6 axial; C14 on C6 equatorial; C19 on C20 equatorial", "delta_e_kcal_per_mol": 0.00}
{"conformer": "2", "shape": "H22-N1-C2-C3 -73°; N1-C2-C3-C4 63°; N5-C6-N7-C8 -50°; C6-N7-C8-C9 -98°; N7-C8-C9-C10 -52°; C2 on C3 equatorial; N7 on C6 axial; C14 on C6 equatorial; C19 on C20 equatorial", "delta_e_kcal_per_mol": 0.29}
{"conformer": "3", "shape": "H22-N1-C2-C3 61°; N1-C2-C3-C4 175°; N5-C6-N7-C8 -55°; C6-N7-C8-C9 155°; N7-C8-C9-C10 -88°; C2 on C3 equatorial; N7 on C6 axial; C14 on C6 equatorial; C19 on C20 equatorial", "delta_e_kcal_per_mol": 0.76}
{"conformer": "4", "shape": "H22-N1-C2-C3 170°; N1-C2-C3-C4 63°; N5-C6-N7-C8 -52°; C6-N7-C8-C9 -101°; N7-C8-C9-C10 159°; C2 on C3 equatorial; N7 on C6 axial; C14 on C6 equatorial; C19 on C20 equatorial", "delta_e_kcal_per_mol": 0.87}
{"conformer": "5", "shape": "H22-N1-C2-C3 73°; N1-C2-C3-C4 176°; N5-C6-N7-C8 -52°; C6-N7-C8-C9 88°; N7-C8-C9-C10 81°; C2 on C3 equatorial; N7 on C6 axial; C14 on C6 equatorial; C19 on C20 equatorial", "delta_e_kcal_per_mol": 1.63}

NC[C@H]1CN[C@@]2(NCc3cnoc3)CCCCCC[C@@H]2C1:

{"conformer": "1", "shape": "H22-N1-C2-C3 58°; N1-C2-C3-C4 67°; N5-C6-N7-C8 60°; C6-N7-C8-C9 -166°; N7-C8-C9-C10 -163°", "delta_e_kcal_per_mol": 0.00}
{"conformer": "2", "shape": "H22-N1-C2-C3 -65°; N1-C2-C3-C4 179°; N5-C6-N7-C8 59°; C6-N7-C8-C9 -168°; N7-C8-C9-C10 -164°", "delta_e_kcal_per_mol": 0.04}
{"conformer": "3", "shape": "H22-N1-C2-C3 -168°; N1-C2-C3-C4 -61°; N5-C6-N7-C8 63°; C6-N7-C8-C9 -170°; N7-C8-C9-C10 50°", "delta_e_kcal_per_mol": 1.23}
{"conformer": "4", "shape": "H22-N1-C2-C3 58°; N1-C2-C3-C4 177°; N5-C6-N7-C8 58°; C6-N7-C8-C9 -121°; N7-C8-C9-C10 70°", "delta_e_kcal_per_mol": 2.91}
{"conformer": "5", "shape": "H22-N1-C2-C3 -73°; N1-C2-C3-C4 -57°; N5-C6-N7-C8 58°; C6-N7-C8-C9 86°; N7-C8-C9-C10 -113°", "delta_e_kcal_per_mol": 3.12}

NC[C@H]1CN[C@H]2CCC[C@]2(Oc2ccc3cnccc3c2)C1:

{"conformer": "1", "shape": "H23-N1-C2-C3 74°; N1-C2-C3-C4 71°; C9-C10-O11-C12 -71°; C10-O11-C12-C13 -176°; C2 on C3 axial; C7 on C6 equatorial; C9 on C10 equatorial; O11 on C10 axial", "delta_e_kcal_per_mol": 0.00}
{"conformer": "2", "shape": "H23-N1-C2-C3 161°; N1-C2-C3-C4 179°; C9-C10-O11-C12 -67°; C10-O11-C12-C13 -3°; C2 on C3 axial; C7 on C6 equatorial; C9 on C10 equatorial; O11 on C10 axial", "delta_e_kcal_per_mol": 1.63}
{"conformer": "3", "shape": "H23-N1-C2-C3 -39°; N1-C2-C3-C4 -26°; C9-C10-O11-C12 -69°; C10-O11-C12-C13 -177°; C2 on C3 axial; C7 on C6 equatorial; C9 on C10 equatorial; O11 on C10 axial", "delta_e_kcal_per_mol": 2.94}
{"conformer": "4", "shape": "H23-N1-C2-C3 71°; N1-C2-C3-C4 67°; C9-C10-O11-C12 -65°; C10-O11-C12-C13 175°", "delta_e_kcal_per_mol": 4.82}

NC[C@H]1CN[C@H]2CCC[C@@]2(Oc2ccc3cnccc3c2)C1:

{"conformer": "1", "shape": "H23-N1-C2-C3 -61°; N1-C2-C3-C4 -174°; C9-C10-O11-C12 64°; C10-O11-C12-C13 179°; C2 on C3 axial; C7 on C6 equatorial; C9 on C10 axial; O11 on C10 equatorial", "delta_e_kcal_per_mol": 0.00}
{"conformer": "2", "shape": "H23-N1-C2-C3 -169°; N1-C2-C3-C4 74°; C9-C10-O11-C12 60°; C10-O11-C12-C13 -99°; C2 on C3 axial; C7 on C6 equatorial; C9 on C10 axial; O11 on C10 equatorial", "delta_e_kcal_per_mol": 0.39}
{"conformer": "3", "shape": "H23-N1-C2-C3 -56°; N1-C2-C3-C4 174°; C9-C10-O11-C12 -65°; C10-O11-C12-C13 100°; C2 on C3 equatorial; C7 on C6 axial; C9 on C10 equatorial; O11 on C10 axial", "delta_e_kcal_per_mol": 0.68}
{"conformer": "4", "shape": "H23-N1-C2-C3 83°; N1-C2-C3-C4 -54°; C9-C10-O11-C12 79°; C10-O11-C12-C13 -26°", "delta_e_kcal_per_mol": 0.83}
{"conformer": "5", "shape": "H23-N1-C2-C3 178°; N1-C2-C3-C4 72°; C9-C10-O11-C12 69°; C10-O11-C12-C13 171°", "delta_e_kcal_per_mol": 0.98}